Calculated reaction thermochemistry (isolated molecules, 298.15 K, ±0.02 eV)

reaction: type; ΔH (eV)
C=CCC(=O)C(C)=O + hydrogen, [H][H] -> C=CCC(=O)C(C)O: hydrogenation of the C=O bond; -0.824
O=C(O)C(O)C(=O)CO -> O=C(CO)CO + carbon dioxide, O=C=O: loss of carbon dioxide; -0.205
C=CN1C=CNC=C1 + hydrogen, [H][H] -> C=CN1C=CNCC1: hydrogenation of the C=C bond; -1.161
OCc1cccc(S)c1 + chlorine, ClCl -> OCc1ccc(Cl)c(S)c1 + hydrogen chloride, Cl: chlorination of the aromatic ring; -1.263
C#CCc1ccncc1 + methane, C -> acetylene, C#C + CCc1ccncc1: exchange of groups with methane; 0.219
O=CC(CO)CO + methanol, CO -> COC(O)C(CO)CO: addition of methanol to the carbonyl group; -0.442
O=[N+]([O-])Cc1nnno1 + methane, C -> nitromethane, C[N+](=O)[O-] + Cc1nnno1: exchange of groups with methane; -0.319
C=CC(=O)CC1CO1 + hydrogen bromide, Br -> O=C(CCBr)CC1CO1: addition of hydrogen bromide to the C=C bond; -0.712